Computed conformers (isolated molecules, atoms numbered as in the SMILES, hydrogens last, ±0.1 kcal/mol)

O=C(O)[C@@H](CC(F)F)C1CC1:

conformer	shape	ΔE (kcal/mol)
1	O1-C2-O3-H12 -1°; O1-C2-C4-C5 -23°; C2-C4-C5-C6 -64°; C4-C5-C6-F7 -58°; C2-C4-C9-C10 153°	0.00
2	O1-C2-O3-H12 -1°; O1-C2-C4-C5 -15°; C2-C4-C5-C6 -62°; C4-C5-C6-F7 -59°; C2-C4-C9-C10 -75°	1.56
3	O1-C2-O3-H12 -2°; O1-C2-C4-C5 -23°; C2-C4-C5-C6 69°; C4-C5-C6-F7 70°; C2-C4-C9-C10 85°	1.88

CS[C@@H]1c2c(ncn2/C=C(/O)C#Cc2conn2)CC[C@@H]1F:

conformer	shape	ΔE (kcal/mol)
1	C1-S2-C3-C4 -159°; C7-N8-C9-C10 -51°; C9-C10-O11-H29 176°	0.00
2	C1-S2-C3-C4 -159°; C7-N8-C9-C10 66°; C9-C10-O11-H29 -179°	0.27
3	C1-S2-C3-C4 -159°; C7-N8-C9-C10 -58°; C9-C10-O11-H29 0°	0.65
4	C1-S2-C3-C4 27°; C7-N8-C9-C10 -49°; C9-C10-O11-H29 176°	1.86
5	C1-S2-C3-C4 -159°; C7-N8-C9-C10 8°; C9-C10-O11-H29 -172°	2.18